**Geometry and vibrations, computed (isolated molecules, Å, at the energy minimum)**

C=C/C=C\C(=O)c1cccs1, C9H8OS

Frequencies (harmonic, cm-1): 16, 54, 108, 126, 169, 211, 273, 322, 329, 459, 468, 550, 572, 607, 676, 731, 758, 767, 823, 840, 857, 874, 924, 924, 946, 981, 999, 1051, 1082, 1101, 1161, 1261, 1270, 1279, 1310, 1388, 1410, 1455, 1486, 1560, 1623, 1667, 1701, 3141, 3144, 3199, 3220, 3225, 3233, 3247, 3250
Zero-point energy: 3.895 eV
Entropy at 298.15 K (vibrations below 60 cm^-1 counted as 60): 424.9 J/(mol K)
Rotational constants (GHz): 3.255, 0.452, 0.397

19
C9H8OS
C 0.993 -0.985 -0.798
H 0.197 2.501 1.568
C 0.553 0.165 0.013
H 3.251 -3.069 -2.486
H -0.790 -2.134 -1.256
H -2.562 1.154 1.157
H -2.681 3.128 2.458
C -1.610 3.255 2.359
C 0.278 -2.023 -1.352
C -0.870 2.377 1.667
S 2.670 -1.124 -1.149
H -1.518 -0.524 -0.094
C -1.487 1.229 1.030
C -0.891 0.259 0.307
H -1.164 4.114 2.838
C 2.417 -2.561 -2.031
C 1.098 -2.931 -2.062
O 1.380 0.978 0.402
H 0.734 -3.810 -2.570

C#CC(=O)C(=O)CC(C)=O, C7H6O3

Frequencies (harmonic, cm-1): 24, 41, 79, 127, 131, 136, 212, 263, 322, 383, 428, 456, 515, 574, 640, 660, 695, 711, 756, 844, 884, 978, 1008, 1080, 1192, 1201, 1298, 1343, 1401, 1438, 1473, 1486, 1724, 1771, 1789, 2160, 3045, 3066, 3116, 3124, 3168, 3457
Zero-point energy: 3.050 eV
Entropy at 298.15 K (vibrations below 60 cm^-1 counted as 60): 431.2 J/(mol K)
Rotational constants (GHz): 2.614, 0.853, 0.777

16
C7H6O3
H 0.682 1.255 -1.100
H -1.877 -0.916 -2.802
C 1.377 -0.848 2.457
C 0.194 0.796 0.937
C 1.175 -0.372 1.109
H 1.664 -1.615 4.573
O -1.421 -0.950 -0.307
C -1.170 -0.137 -2.537
O -0.179 1.428 1.892
C -0.203 1.078 -0.487
H -1.510 0.830 -2.905
C -0.982 -0.100 -1.048
H -0.206 -0.344 -3.004
O 1.756 -0.820 0.145
H -0.828 1.969 -0.508
C 1.527 -1.254 3.583